Computed isomers (gas phase, 298.15 K)

**C15H11N5O3S (±1.4 kJ/mol)**

isomer: ΔH relative to the lowest isomer listed (kJ/mol)
O=C(O)/C(=C/c1nc(NC(=O)c2ncc[nH]2)cs1)c1ccccn1: 0.0
O=C(O)/C(=C\c1nc(NC(=O)c2ncc[nH]2)cs1)c1ccccn1: 7.2

**C13H11F3O2 (±1.2 kJ/mol)**

CC(=O)/C=C\[C@@H](C=O)c1ccc(C(F)(F)F)cc1: 0.0
CC(=O)/C=C/[C@@H](C=O)c1ccc(C(F)(F)F)cc1: 0.5

**C7H5F2N3 (±2 kJ/mol)**

FC(F)c1cc2[nH]cnc2cn1: 0.0
FC(F)c1n[nH]c2cnccc12: 72.9
N#Cc1ccc(CC(F)F)nn1: 151.1

**C13H24N2O5 (±1.3 kJ/mol)**

CO[C@@]1(C(=O)O)C[C@@H](N[C@H]2C[C@@H](N)[C@H](O)[C@@H](C)C2)CO1: 0.0
CO[C@@]1(C(=O)O)C[C@@H](N[C@H]2C[C@@H](N)[C@@H](O)[C@@H](C)C2)CO1: 5.7
CO[C@@]1(C(=O)O)C[C@@H](N[C@H]2C[C@@H](C)[C@@H](O)[C@H](N)C2)CO1: 10.0
CO[C@@]1(C(=O)O)C[C@@H](N[C@@H]2C[C@@H](C)[C@H](O)[C@H](N)C2)CO1: 14.6

**C10H9NO3 (±1 kJ/mol)**

O=[N+]([O-])c1ccc(/C=C/[C@@H]2CO2)cc1: 0.0
O=[N+]([O-])c1ccc(/C=C\[C@@H]2CO2)cc1: 10.4

**C14H26N2O3 (±1.2 kJ/mol)**

CC(=O)[C@@H]1O[C@@H]2[C@@H](C[C@H]2NN)[C@@H]1O[C@H](C)C(C)(C)C: 0.0
CC(=O)[C@@H]1O[C@@H]2[C@@H](C[C@H]2NN)[C@@H]1O[C@@H](C)C(C)(C)C: 0.1
CC(=O)[C@@H]1O[C@H]2[C@H](C[C@@H]2NN)[C@@H]1O[C@H](C)C(C)(C)C: 8.9